Dissociation curves (computed, isolated molecules, molecules kept rigid in the shapes that they have in contact, zero with the same shapes far apart, ±0.1 kcal/mol)

**N[C@@H]1CS1 and Cc1ccccc1, S···C**

| distance (Å) | energy (kcal/mol) |
| --- | --- |
| 3.44 | -3.3 |
| 3.64 | -5.4 |
| 3.84 | -5.9 |
| 4.04 | -5.6 |
| 4.24 | -5.0 |
| 4.54 | -3.9 |
| 4.84 | -3.0 |
| 5.34 | -1.9 |
| 5.84 | -1.2 |
| 6.84 | -0.5 |
| 7.84 | -0.3 |
| 9.84 | -0.1 |

**C[N+](=O)[O-] and C[N+](=O)[O-], N···O**

| distance (Å) | energy (kcal/mol) |
| --- | --- |
| 2.53 | -3.4 |
| 2.73 | -5.9 |
| 2.93 | -6.5 |
| 3.13 | -6.2 |
| 3.33 | -5.5 |
| 3.63 | -4.4 |
| 3.93 | -3.4 |
| 4.43 | -2.3 |
| 4.93 | -1.6 |
| 5.93 | -0.8 |
| 6.93 | -0.5 |
| 8.93 | -0.2 |